**Computed proton affinities (isolated molecules, 298.15 K, machine-learned potential, ±0.5 kcal/mol)**

CC(C)CC(O)CCl

| ion formed | atom | proton affinity (kcal/mol) |
| --- | --- | --- |
| CC(C)CC([OH2+])CCl | O | 190.5 |

COc1coc(N)c1

| ion formed | atom | proton affinity (kcal/mol) |
| --- | --- | --- |
| COc1coc([NH3+])c1 | N | 203.9 |
| C[OH+]c1coc(N)c1 | O | 186.5 |

Oc1ncccc1F

| ion formed | atom | proton affinity (kcal/mol) |
| --- | --- | --- |
| Oc1[nH+]cccc1F | N | 214.4 |
| [OH2+]c1ncccc1F | O | 171.6 |

NC(Br)CCS

| ion formed | atom | proton affinity (kcal/mol) |
| --- | --- | --- |
| [NH3+]C(Br)CCS | N | 210.2 |
| NC(Br)CC[SH2+] | S | 194.1 |

CC(S)CS

| ion formed | atom | proton affinity (kcal/mol) |
| --- | --- | --- |
| CC([SH2+])CS | S | 194.5 |
| CC(S)C[SH2+] | S | 193.6 |

ONC1CCCCC1

| ion formed | atom | proton affinity (kcal/mol) |
| --- | --- | --- |
| O[NH2+]C1CCCCC1 | N | 214.9 |
| [OH2+]NC1CCCCC1 | O | 184.7 |